Isomers, calculated (gas phase, 298.15 K)

C14H22F4O2Si (±0.3 kcal/mol):

isomer,enthalpy above the lowest of these (kcal/mol)
C[Si](C)(CF)[C@H]1O[C@H](C=O)CC[C@H]2CC[C@@H](C(F)(F)F)[C@@H]21,0.0
C[Si](C)(CF)[C@H]1O[C@H](C=O)CC[C@@H]2CC[C@@H](C(F)(F)F)[C@@H]21,2.1
C[Si](C)(CF)[C@H]1O[C@H](C=O)CC[C@@H]2CC[C@H](C(F)(F)F)[C@H]21,4.4
C[Si](C)(CF)[C@H]1O[C@H](C=O)CC[C@@H]2CC[C@@H](C(F)(F)F)[C@H]21,9.9

C4H10SSi (±0.16 kcal/mol):

isomer,enthalpy above the lowest of these (kcal/mol)
[SiH3][C@H]1CC[C@@H]1S,0.0
[SiH3][C@H]1CC[C@H]1S,0.4

C10H17NO (±0.2 kcal/mol):

isomer,enthalpy above the lowest of these (kcal/mol)
NC(=O)C1C[C@H]2CCCC[C@@H]2C1,0.0
NC(=O)[C@H]1C[C@@H]2CCCC[C@@H]2C1,0.8
NC(=O)[C@@H]1C[C@@H]2CCCC[C@@H]2C1,3.8

C17H30N2O2 (±0.9 kcal/mol):

isomer,enthalpy above the lowest of these (kcal/mol)
CC[C@H]1[C@H]2CCC[C@H]2C[C@H]1NCOC(=O)C1CCNCC1,0.0
CCO[C@]12CC[C@H]1C[C@H](NC(=O)C1CCCCCC1)NC2,16.0